Computed vibrations (isolated molecules, harmonic):

**Oc1ccc(Cl)c(O[C@H]2CCSCN2)c1, C10H12ClNO2S**

Vibrational wavenumbers, cm⁻¹: 26, 44, 73, 112, 132, 187, 197, 240, 281, 324, 333, 338, 353, 386, 394, 443, 457, 487, 540, 598, 630, 665, 671, 692, 710, 713, 758, 780, 798, 838, 854, 910, 940, 948, 982, 997, 1016, 1072, 1084, 1105, 1149, 1154, 1182, 1194, 1232, 1238, 1268, 1286, 1304, 1320, 1332, 1348, 1375, 1391, 1416, 1468, 1470, 1480, 1488, 1500, 1528, 1641, 1660, 3033, 3047, 3063, 3076, 3096, 3123, 3140, 3183, 3212, 3242, 3527, 3847
Zero-point energy: 557 kJ/mol
Entropy at 298.15 K (vibrations below 60 cm^-1 counted as 60): 489.2 J/(mol K)
Rotational constants (GHz): 0.776, 0.304, 0.242

**Oc1ccc(F)cc1OCC(F)F, C8H7F3O2**

Vibrational wavenumbers, cm⁻¹: 38, 46, 88, 131, 158, 220, 243, 260, 366, 379, 417, 428, 459, 462, 490, 562, 581, 608, 623, 720, 743, 818, 821, 848, 942, 944, 984, 1089, 1130, 1132, 1145, 1169, 1200, 1221, 1264, 1272, 1290, 1319, 1359, 1408, 1418, 1471, 1481, 1510, 1557, 1665, 1676, 3038, 3094, 3115, 3210, 3227, 3229, 3805
Zero-point energy: 376 kJ/mol
Entropy at 298.15 K (vibrations below 60 cm^-1 counted as 60): 447.9 J/(mol K)
Rotational constants (GHz): 1.390, 0.404, 0.321

**Oc1ccc(OC(F)(F)F)cc1O, C7H5F3O3**

Vibrational wavenumbers, cm⁻¹: 10, 75, 136, 158, 206, 234, 266, 312, 333, 367, 440, 452, 458, 466, 535, 586, 615, 620, 626, 705, 720, 786, 798, 799, 877, 897, 920, 1005, 1135, 1173, 1183, 1207, 1224, 1254, 1296, 1311, 1323, 1363, 1392, 1520, 1563, 1671, 1683, 3180, 3223, 3249, 3799, 3861
Zero-point energy: 311 kJ/mol
Entropy at 298.15 K (vibrations below 60 cm^-1 counted as 60): 434.2 J/(mol K)
Rotational constants (GHz): 2.110, 0.407, 0.362

**Oc1ccc(SCc2[nH]c(S)nc2C(F)(F)F)cc1, C11H9F3N2OS2**

Vibrational wavenumbers, cm⁻¹: 16, 27, 28, 39, 61, 84, 119, 125, 145, 165, 222, 244, 271, 300, 309, 340, 348, 364, 395, 418, 423, 448, 482, 504, 517, 528, 567, 605, 645, 650, 672, 715, 723, 732, 753, 781, 819, 839, 845, 893, 923, 954, 978, 1002, 1030, 1078, 1114, 1122, 1157, 1182, 1187, 1188, 1198, 1211, 1234, 1270, 1299, 1309, 1356, 1365, 1417, 1457, 1460, 1474, 1534, 1535, 1634, 1650, 1658, 2724, 3067, 3165, 3172, 3192, 3196, 3212, 3647, 3843
Zero-point energy: 499 kJ/mol
Entropy at 298.15 K (vibrations below 60 cm^-1 counted as 60): 574.9 J/(mol K)
Rotational constants (GHz): 0.385, 0.250, 0.232

**Oc1ccc2c(c1)[C@H](Cl)NCC2, C9H10ClNO**

Vibrational wavenumbers, cm⁻¹: 71, 103, 152, 202, 259, 293, 329, 341, 373, 430, 441, 460, 478, 553, 566, 638, 678, 724, 738, 755, 807, 839, 868, 922, 953, 967, 978, 1049, 1089, 1135, 1163, 1187, 1195, 1219, 1238, 1251, 1269, 1287, 1322, 1351, 1369, 1379, 1431, 1479, 1493, 1503, 1515, 1554, 1648, 1669, 3002, 3035, 3087, 3111, 3138, 3160, 3175, 3209, 3575, 3841
Zero-point energy: 467 kJ/mol
Entropy at 298.15 K (vibrations below 60 cm^-1 counted as 60): 414.0 J/(mol K)
Rotational constants (GHz): 1.293, 0.652, 0.471